Geometry of Cc1ccc(/C=C\C=N\C(C)C)cc1, C13H17N (calculated, isolated molecules, Å, at the energy minimum)

31
C13H17N
C -1.6156 -1.0367 4.0580
H -1.2579 -1.8814 4.6454
H -0.1886 -0.7685 -1.4426
C -1.6352 -1.4038 2.5822
H -0.5609 3.8455 -3.3731
H -1.9812 -0.5367 2.0017
C 0.1287 3.1802 -3.8941
C 2.2508 -0.7509 -0.1985
C 2.4673 1.3165 -1.5447
H -0.2680 -0.2309 0.8049
C 1.9665 2.2643 -2.4275
H 2.5847 3.1044 -2.7163
C 0.4104 0.0967 -1.6901
H -1.0719 0.9122 -2.9986
H 0.9234 3.7911 -4.3176
H 3.2976 -0.9909 -0.3468
H -2.6175 -0.7734 4.3963
C 0.6818 2.1470 -2.9549
H -0.9543 -0.1904 4.2383
H -2.5829 -2.8312 1.2607
C -2.5643 -2.5792 2.3201
H 3.4704 1.4249 -1.1537
H 2.1455 -2.0902 1.4141
C 1.6149 -1.3574 0.8200
H -3.5788 -2.3390 2.6381
C -0.0821 1.0418 -2.5797
C 1.6895 0.2288 -1.1402
H -2.2211 -3.4530 2.8731
C 0.2554 -1.0767 1.2604
H -0.4184 2.7144 -4.7126
N -0.2882 -1.7775 2.1777

Rotational constants (GHz): 1.336, 0.277, 0.249